Conformers, calculated (gas phase, atoms numbered as in the SMILES, hydrogens last, ±0.004 eV)

COC(=O)[C@](N)(C#N)CCC#N:

conformer	shape	relative energy (eV)
1	C1-O2-C3-O4 -4°; O2-C3-C5-N6 -175°; C3-C5-N6-H16 -27°; C3-C5-C9-C10 -63°; C5-C9-C10-C11 75°	0.000
2	C1-O2-C3-O4 2°; O2-C3-C5-N6 -167°; C3-C5-N6-H16 -36°; C3-C5-C9-C10 -58°; C5-C9-C10-C11 -175°	0.049
3	C1-O2-C3-O4 0°; O2-C3-C5-N6 165°; C3-C5-N6-H16 39°; C3-C5-C9-C10 177°; C5-C9-C10-C11 176°	0.051
4	C1-O2-C3-O4 0°; O2-C3-C5-N6 52°; C3-C5-N6-H16 -60°; C3-C5-C9-C10 163°; C5-C9-C10-C11 61°	0.081
5	C1-O2-C3-O4 0°; O2-C3-C5-N6 53°; C3-C5-N6-H16 178°; C3-C5-C9-C10 -72°; C5-C9-C10-C11 -82°	0.096

COC(=O)[C@](N)(C#N)CP(C)C:

conformer	shape	relative energy (eV)
1	C1-O2-C3-O4 -1°; O2-C3-C5-N6 -166°; C3-C5-N6-H16 -158°; C3-C5-C9-P10 -56°; C5-C9-P10-C11 -95°	0.000
2	C1-O2-C3-O4 0°; O2-C3-C5-N6 56°; C3-C5-N6-H16 176°; C3-C5-C9-P10 -179°; C5-C9-P10-C11 -97°	0.012
3	C1-O2-C3-O4 2°; O2-C3-C5-N6 174°; C3-C5-N6-H16 65°; C3-C5-C9-P10 -64°; C5-C9-P10-C11 -172°	0.026
4	C1-O2-C3-O4 -5°; O2-C3-C5-N6 142°; C3-C5-N6-H16 46°; C3-C5-C9-P10 49°; C5-C9-P10-C11 82°	0.048
5	C1-O2-C3-O4 1°; O2-C3-C5-N6 165°; C3-C5-N6-H16 -72°; C3-C5-C9-P10 -179°; C5-C9-P10-C11 -167°	0.074

COC(=O)[C@](N)(C#N)C[N+](=O)[O-]:

conformer	shape	relative energy (eV)
1	C1-O2-C3-O4 -1°; O2-C3-C5-N6 -161°; C3-C5-N6-H16 -63°; C3-C5-C9-N10 -58°; C5-C9-N10-O11 0°	0.000
2	C1-O2-C3-O4 -4°; O2-C3-C5-N6 -168°; C3-C5-N6-H16 -25°; C3-C5-C9-N10 -64°; C5-C9-N10-O11 -137°	0.008
3	C1-O2-C3-O4 3°; O2-C3-C5-N6 -162°; C3-C5-N6-H16 -37°; C3-C5-C9-N10 -176°; C5-C9-N10-O11 169°	0.041
4	C1-O2-C3-O4 0°; O2-C3-C5-N6 52°; C3-C5-N6-H16 -174°; C3-C5-C9-N10 177°; C5-C9-N10-O11 -173°; hydrogen bond N6-H···O12 2.20 Å	0.044
5	C1-O2-C3-O4 4°; O2-C3-C5-N6 15°; C3-C5-N6-H16 -37°; C3-C5-C9-N10 -69°; C5-C9-N10-O11 43°	0.077

COC(=O)[C@](N)(C#N)C[Si](C)(C)C:

conformer	shape	relative energy (eV)
1	C1-O2-C3-O4 1°; O2-C3-C5-N6 -163°; C3-C5-N6-H17 -45°; C3-C5-C9-Si10 -68°; C5-C9-Si10-C11 -82°	0.000
2	C1-O2-C3-O4 0°; O2-C3-C5-N6 32°; C3-C5-N6-H17 -57°; C3-C5-C9-Si10 -72°; C5-C9-Si10-C11 -84°	0.029
3	C1-O2-C3-O4 0°; O2-C3-C5-N6 164°; C3-C5-N6-H17 53°; C3-C5-C9-Si10 -170°; C5-C9-Si10-C11 -162°	0.029
4	C1-O2-C3-O4 2°; O2-C3-C5-N6 -171°; C3-C5-N6-H17 -35°; C3-C5-C9-Si10 -170°; C5-C9-Si10-C11 82°	0.085
5	C1-O2-C3-O4 2°; O2-C3-C5-N6 135°; C3-C5-N6-H17 169°; C3-C5-C9-Si10 58°; C5-C9-Si10-C11 -74°	0.093

COC(=O)[C@](N)(C#N)Cc1ccc(C#N)cc1:

conformer	shape	relative energy (eV)
1	C1-O2-C3-O4 2°; O2-C3-C5-N6 -165°; C3-C5-N6-H21 -162°; C3-C5-C9-C10 -176°; C5-C9-C10-C11 -88°	0.000
2	C1-O2-C3-O4 -3°; O2-C3-C5-N6 140°; C3-C5-N6-H21 -73°; C3-C5-C9-C10 53°; C5-C9-C10-C11 83°	0.009
3	C1-O2-C3-O4 0°; O2-C3-C5-N6 51°; C3-C5-N6-H21 -177°; C3-C5-C9-C10 -177°; C5-C9-C10-C11 -86°	0.009
4	C1-O2-C3-O4 2°; O2-C3-C5-N6 178°; C3-C5-N6-H21 49°; C3-C5-C9-C10 -61°; C5-C9-C10-C11 -87°	0.017
5	C1-O2-C3-O4 0°; O2-C3-C5-N6 13°; C3-C5-N6-H21 57°; C3-C5-C9-C10 -67°; C5-C9-C10-C11 -89°	0.062

COC(=O)[C@](N)(C#N)Cc1ccc(F)cc1:

conformer	shape	relative energy (eV)
1	C1-O2-C3-O4 2°; O2-C3-C5-N6 -166°; C3-C5-N6-H20 -43°; C3-C5-C9-C10 -176°; C5-C9-C10-C11 -88°	0.000
2	C1-O2-C3-O4 1°; O2-C3-C5-N6 179°; C3-C5-N6-H20 -61°; C3-C5-C9-C10 -61°; C5-C9-C10-C11 91°	0.007
3	C1-O2-C3-O4 0°; O2-C3-C5-N6 51°; C3-C5-N6-H20 -61°; C3-C5-C9-C10 -178°; C5-C9-C10-C11 -86°	0.008
4	C1-O2-C3-O4 -2°; O2-C3-C5-N6 -174°; C3-C5-N6-H20 -150°; C3-C5-C9-C10 -49°; C5-C9-C10-C11 105°	0.029
5	C1-O2-C3-O4 -2°; O2-C3-C5-N6 133°; C3-C5-N6-H20 51°; C3-C5-C9-C10 55°; C5-C9-C10-C11 85°	0.044